Calculated conformers of O=N[C@H](COC(F)(F)F)C(F)F (isolated molecules, atoms numbered as in the SMILES, hydrogens last, ±0.1 kcal/mol):

conformer,shape,energy above the lowest (kcal/mol)
1,O1-N2-C3-C4 121°; N2-C3-C4-O5 -70°; C3-C4-O5-C6 177°; C4-O5-C6-F7 58°; N2-C3-C10-F11 173°,0.00
2,O1-N2-C3-C4 -56°; N2-C3-C4-O5 -65°; C3-C4-O5-C6 179°; C4-O5-C6-F7 61°; N2-C3-C10-F11 177°,0.09
3,O1-N2-C3-C4 -118°; N2-C3-C4-O5 68°; C3-C4-O5-C6 -178°; C4-O5-C6-F7 -179°; N2-C3-C10-F11 176°,0.45
4,O1-N2-C3-C4 -125°; N2-C3-C4-O5 73°; C3-C4-O5-C6 -175°; C4-O5-C6-F7 61°; N2-C3-C10-F11 -54°,1.61
5,O1-N2-C3-C4 -110°; N2-C3-C4-O5 -177°; C3-C4-O5-C6 -179°; C4-O5-C6-F7 -61°; N2-C3-C10-F11 -57°,1.61